Reaction enthalpies from bond strengths, calculated (gas phase, 298.15 K, bond dissociation enthalpies in kcal/mol, from a machine-learned potential, ±0.5 kcal/mol)

C=CC(C)CC(C=C)N(C)C + Br → C=CC(C)CBr + C=CCN(C)C; broken C-C in C=CC(C)CC(C=C)N(C)C 67.9, Br-H in Br 87.2; formed C-Br in C=CC(C)CBr 71.6, C-H in C=CCN(C)C 79.2; ΔH 155.1 - 150.8 = 4.3 kcal/mol

CCC=CC[N+](=O)[O-] + ClCl → O=[N+]([O-])CC=CCCCl + Cl; broken C-H in CCC=CC[N+](=O)[O-] 101.8, Cl-Cl in ClCl 57.8; formed C-Cl in O=[N+]([O-])CC=CCCCl 84.8, H-Cl in Cl 103.0; ΔH 159.6 - 187.8 = -28.2 kcal/mol

CN(CCC#N)[N+](=O)[O-] + [H][H] → CC#N + CN(C)[N+](=O)[O-]; broken C-C in CN(CCC#N)[N+](=O)[O-] 75.2, H-H in [H][H] 104.1; formed C-H in CC#N 96.3, C-H in CN(C)[N+](=O)[O-] 93.1; ΔH 179.3 - 189.4 = -10.1 kcal/mol

COC(=O)C1CCCC(C=O)C1 + O → COC(=O)C1CCCC(C(=O)O)C1 + [H][H]; broken C-H in COC(=O)C1CCCC(C=O)C1 89.3, O-H in O 118.6; formed C-O in COC(=O)C1CCCC(C(=O)O)C1 109.2, H-H in [H][H] 104.1; ΔH 207.9 - 213.3 = -5.4 kcal/mol